Calculated acidities (isolated molecules, 298.15 K, from a machine-learned potential, ±3 kJ/mol)

CN(C)c1sc(S)nc1C(N)=O:

ion formed	atom	deprotonation enthalpy (kJ/mol)
CN(C)c1sc([S-])nc1C(N)=O	S	1358
CN(C)c1sc(S)nc1C([NH-])=O	N	1496

CN(C1CCCO1)C1NCCCC1SCC(N)=O:

ion formed	atom	deprotonation enthalpy (kJ/mol)
CN(C1CCCO1)C1NCCCC1SCC([NH-])=O	N	1488
CN(C1CCCO1)C1NCCCC1S[CH-]C(N)=O	C	1519
CN(C1CCCO1)C1[N-]CCCC1SCC(N)=O	N	1567

CN(C=NO)COc1cc(N)c2[nH]cnc2n1:

ion formed	atom	deprotonation enthalpy (kJ/mol)
CN(C=NO)COc1cc(N)c2[n-]cnc2n1	N	1383
CN(C=NO)COc1cc([NH-])c2[nH]cnc2n1	N	1437
CN(C=N[O-])COc1cc(N)c2[nH]cnc2n1	O	1502